# Geometry and vibrations, computed (isolated molecules, Å, at the energy minimum)

## CP(C)[C@@H]1CNC[C@@H]1/C=C/[C@@H]1CCc2cc3ccnnc3cc21, C19H24N3P

47
C19H24N3P
C 0.8579 -0.5753 5.6742
C -1.6530 -0.9870 1.4688
H -0.0785 0.9823 -5.3326
H 2.9031 -0.5959 -0.1599
H 1.3878 -0.3483 6.5875
H 3.1348 2.6239 -0.1188
C -1.2170 -1.4658 -0.8662
C -1.0545 -1.8736 2.3163
C -1.6347 0.4141 1.7259
N -0.0307 0.7137 -4.3601
C -3.1499 0.0297 -0.0723
N 0.8117 -1.8976 5.3688
H 0.3516 1.4474 5.1901
C 0.0319 -0.7314 -4.1821
H -3.3523 0.2370 -1.1210
H -2.9549 -2.1404 0.1778
C 1.9862 -0.1433 0.2233
C -2.3240 -1.2509 0.1350
H 2.1904 0.2932 1.2015
C -2.3509 1.1461 0.6237
H 0.8279 -1.2076 -4.7723
C -0.8595 -0.6373 -1.8477
C 1.1604 1.2520 -3.7005
C 0.2883 0.4060 4.9045
H 0.8009 -1.8130 -2.4511
C -0.3798 0.0173 3.7337
C -1.0130 0.9152 2.8346
H -0.9928 1.9780 3.0422
H -4.1083 -0.0938 0.4332
H 1.2299 -0.9154 0.3569
C 2.9096 2.1418 -1.0698
H -0.6038 -2.3448 -0.6804
P 1.3568 1.1699 -0.8947
H 3.7549 1.5118 -1.3534
H -1.0504 -2.9423 2.1478
H 0.9686 2.2754 -3.3720
N 0.1925 -2.2893 4.2922
H -1.4321 0.2584 -2.0586
C 0.3604 -0.8450 -2.6923
C -0.4009 -1.3751 3.4736
H -0.9194 -1.1960 -4.4381
H 2.4119 -0.1566 -2.6227
H 2.7817 2.9237 -1.8174
C 1.4173 0.2857 -2.5181
H -2.9840 1.9498 0.9965
H -1.6111 1.5844 -0.0498
H 2.0391 1.2689 -4.3558

Vibrational wavenumbers, cm⁻¹: 16, 29, 48, 56, 67, 98, 114, 120, 140, 166, 184, 204, 217, 228, 244, 253, 257, 266, 279, 304, 327, 343, 376, 394, 405, 425, 472, 488, 540, 579, 585, 606, 644, 658, 679, 693, 726, 727, 746, 763, 782, 806, 820, 824, 832, 835, 857, 876, 884, 893, 908, 913, 922, 932, 946, 947, 962, 970, 982, 986, 1005, 1019, 1033, 1044, 1048, 1075, 1079, 1106, 1123, 1129, 1155, 1167, 1184, 1191, 1196, 1198, 1230, 1243, 1253, 1260, 1274, 1279, 1293, 1302, 1305, 1307, 1312, 1315, 1326, 1328, 1340, 1354, 1387, 1394, 1407, 1436, 1441, 1464, 1466, 1475, 1481, 1482, 1488, 1508, 1515, 1517, 1528, 1590, 1626, 1680, 1712, 2956, 2982, 3019, 3021, 3024, 3044, 3051, 3052, 3062, 3072, 3090, 3101, 3106, 3108, 3116, 3116, 3124, 3129, 3169, 3171, 3183, 3190, 3208, 3551
Zero-point energy: 248.8 kcal/mol
Entropy at 298.15 K (vibrations below 60 cm^-1 counted as 60): 627.7 J/(mol K)
Rotational constants (GHz): 0.444, 0.151, 0.133

## CP(C)[C@@H]1CNC[C@@H]1/C=C\[C@@H]1CCc2cc3ccnnc3cc21, C19H24N3P

47
C19H24N3P
H 0.6976 -2.8598 4.4633
H -0.8608 -1.6150 -1.0565
H -0.9032 -1.3295 1.2732
H -0.5593 -3.8236 3.7004
H -2.4510 -2.9800 0.4306
P 0.9200 -2.7493 2.0638
C 1.6632 -1.0963 2.3764
C -0.5445 3.8709 -1.4596
C 0.0624 2.4050 -3.5221
H 2.1717 -0.7263 1.4883
C -0.2087 -3.6764 -1.0449
C -0.4378 2.7247 0.7100
H -1.4619 5.7226 2.6858
N -0.5515 2.6808 2.0678
C -1.5336 -3.3891 0.8625
C 0.4787 0.3908 -2.2117
H -0.7167 -2.0531 3.7639
H -0.4301 -0.1709 -2.4513
C -1.0732 5.0239 0.6933
C -0.0818 -2.2039 -0.5673
H -0.3604 -4.9893 0.4946
H 2.1085 -2.1846 -0.5172
H -0.8944 2.1887 -4.0048
C 0.0830 1.5314 -1.2977
C -1.1694 4.8960 2.0550
H -1.2875 5.9650 0.2049
C 1.2567 -1.6274 -0.8968
H 2.4007 -1.1947 3.1731
N -0.9116 3.7446 2.7270
H -1.7911 -3.8276 1.8240
C -0.4757 -2.2764 0.9294
C -0.1664 2.7052 -2.0636
H 0.1711 0.6554 0.6610
C -0.0172 -2.8821 3.6408
C 0.9368 1.1416 -3.4761
N -0.9934 -4.4076 -0.0376
H 2.5371 -0.2363 -1.7698
H 0.5236 3.2307 -4.0610
C -0.6908 3.8952 -0.0465
H -0.7045 -3.7087 -2.0154
C -0.0394 1.5284 0.0598
H 0.8611 0.5333 -4.3751
H 0.7742 -4.1336 -1.1603
H 0.9114 -0.3670 2.6858
C 1.5029 -0.5309 -1.6218
H -0.7272 4.7745 -2.0278
H 1.9824 1.4308 -3.3501

Vibrational wavenumbers, cm⁻¹: 18, 30, 36, 61, 63, 75, 100, 118, 138, 160, 176, 206, 208, 225, 237, 246, 259, 279, 289, 324, 335, 361, 384, 410, 420, 441, 476, 524, 547, 589, 592, 603, 633, 645, 669, 694, 715, 724, 734, 752, 764, 792, 808, 826, 829, 835, 836, 854, 881, 886, 900, 917, 919, 943, 948, 968, 970, 971, 986, 988, 991, 1008, 1021, 1046, 1053, 1075, 1090, 1103, 1121, 1126, 1145, 1165, 1178, 1189, 1192, 1211, 1231, 1239, 1252, 1277, 1285, 1288, 1294, 1298, 1307, 1313, 1317, 1319, 1331, 1336, 1346, 1360, 1378, 1407, 1433, 1445, 1468, 1470, 1478, 1481, 1482, 1486, 1488, 1503, 1510, 1517, 1518, 1591, 1626, 1682, 1700, 3015, 3020, 3022, 3024, 3031, 3033, 3042, 3045, 3049, 3090, 3104, 3107, 3111, 3115, 3115, 3125, 3132, 3134, 3147, 3172, 3185, 3209, 3213, 3530
Zero-point energy: 249.1 kcal/mol
Entropy at 298.15 K (vibrations below 60 cm^-1 counted as 60): 631.7 J/(mol K)
Rotational constants (GHz): 0.344, 0.160, 0.121